Proton affinities, calculated (gas phase, 298.15 K, from a machine-learned potential, ±0.5 kcal/mol):

CCc1cccc(C(=O)OCC(C)(C)C)c1:

{"ion_formed": "CCc1cccc(C(=[OH+])OCC(C)(C)C)c1", "atom": "O", "proton_affinity_kcal_per_mol": 208.4}
{"ion_formed": "CCc1cccc(C(=O)[OH+]CC(C)(C)C)c1", "atom": "O", "proton_affinity_kcal_per_mol": 188.5}

O=C(Oc1ccc2ccc(Oc3ccno3)nc2c1)N1CCCC1:

{"ion_formed": "O=C(Oc1ccc2ccc(Oc3ccno3)[nH+]c2c1)N1CCCC1", "atom": "N", "proton_affinity_kcal_per_mol": 227.2}
{"ion_formed": "O=C(Oc1ccc2ccc(Oc3cc[nH+]o3)nc2c1)N1CCCC1", "atom": "N", "proton_affinity_kcal_per_mol": 218.0}
{"ion_formed": "[OH+]=C(Oc1ccc2ccc(Oc3ccno3)nc2c1)N1CCCC1", "atom": "O", "proton_affinity_kcal_per_mol": 217.6}
{"ion_formed": "O=C([OH+]c1ccc2ccc(Oc3ccno3)nc2c1)N1CCCC1", "atom": "O", "proton_affinity_kcal_per_mol": 186.8}
{"ion_formed": "O=C(Oc1ccc2ccc([OH+]c3ccno3)nc2c1)N1CCCC1", "atom": "O", "proton_affinity_kcal_per_mol": 178.0}

CC(C)c1cc(C(N)=O)c(Br)o1:

{"ion_formed": "CC(C)c1cc(C(N)=[OH+])c(Br)o1", "atom": "O", "proton_affinity_kcal_per_mol": 215.6}

O=C(c1ccco1)C1CO1:

{"ion_formed": "[OH+]=C(c1ccco1)C1CO1", "atom": "O", "proton_affinity_kcal_per_mol": 210.6}

CP(C)c1nccc(S)n1:

{"ion_formed": "C[PH+](C)c1nccc(S)n1", "atom": "P", "proton_affinity_kcal_per_mol": 226.8}
{"ion_formed": "CP(C)c1nc(S)cc[nH+]1", "atom": "N", "proton_affinity_kcal_per_mol": 223.8}
{"ion_formed": "CP(C)c1nccc(S)[nH+]1", "atom": "N", "proton_affinity_kcal_per_mol": 218.0}
{"ion_formed": "CP(C)c1nccc([SH2+])n1", "atom": "S", "proton_affinity_kcal_per_mol": 181.2}

CN(C)CC(=O)NCC#N:

{"ion_formed": "C[NH+](C)CC(=O)NCC#N", "atom": "N", "proton_affinity_kcal_per_mol": 223.8}

CCCNc1cccc(S)c1:

{"ion_formed": "CCC[NH2+]c1cccc(S)c1", "atom": "N", "proton_affinity_kcal_per_mol": 220.8}
{"ion_formed": "CCCNc1cccc([SH2+])c1", "atom": "S", "proton_affinity_kcal_per_mol": 195.9}

CC(=O)c1nc2ccc(O)cc2[nH]1:

{"ion_formed": "CC(=O)c1[nH]c2cc(O)ccc2[nH+]1", "atom": "N", "proton_affinity_kcal_per_mol": 222.7}
{"ion_formed": "CC(=O)c1nc2ccc([OH2+])cc2[nH]1", "atom": "O", "proton_affinity_kcal_per_mol": 178.1}

O=CCNC(=O)c1ccccc1:

{"ion_formed": "O=CCNC(=[OH+])c1ccccc1", "atom": "O", "proton_affinity_kcal_per_mol": 215.6}

C[Si](C)(C)C1=CCCC1c1ccc(C#N)cc1:

{"ion_formed": "C[Si](C)(C)C1=CCCC1c1ccc(C#[NH+])cc1", "atom": "N", "proton_affinity_kcal_per_mol": 199.2}

COCC1NC1Cl:

{"ion_formed": "COCC1[NH2+]C1Cl", "atom": "N", "proton_affinity_kcal_per_mol": 217.9}